Calculated positions (pm), a relaxed molecule. Atoms in no particular order

atom x y z
C1 -162.8 102.6 105.0
C2 -289.4 -55.8 242.3
C3 -107.5 -132.7 96.8
C4 -185.4 -28.3 147.5
H5 -45.4 230.0 -20.5
H6 206.1 -30.2 -301.7
H7 284.0 -46.8 -19.9
H8 51.9 -185.8 -37.0
H9 344.4 73.3 -144.4
C10 124.5 55.0 -134.5
C11 -62.6 128.4 12.7
N12 180.8 -59.0 -208.0
C13 263.9 10.3 -109.3
H14 113.4 148.3 -188.1
H15 -223.9 182.7 144.0
C16 15.9 24.9 -37.9
H17 -126.3 -233.9 129.6
C18 -7.6 -105.8 4.7
N19 -373.5 -77.7 318.8

SMILES: N#Cc1ccc([C@H]2CN2)cc1